## Bond dissociation enthalpies, computed (gas phase, 298.15 K, some bonds left out, machine-learned potential, ±2 kJ/mol)

### COC(=O)n1cccn1

| bond | radicals formed | bond dissociation enthalpy (kJ/mol) |
| --- | --- | --- |
| C-O | methyl radical, [CH3] + [O]C(=O)n1cccn1 | 373.7 |
| C-H | [CH2]OC(=O)n1cccn1 + hydrogen atom, [H] | 418.9 |
| C-N | CO[C]=O + C1=C[N]N=C1 | 421.4 |
| C-O | methoxy radical, C[O] + O=[C]n1cccn1 | 425.0 |
| C-H | COC(=O)n1cc[c]n1 + hydrogen atom, [H] | 489.3 |
| C-H | COC(=O)n1c[c]cn1 + hydrogen atom, [H] | 505.0 |
| C-H | COC(=O)n1[c]ccn1 + hydrogen atom, [H] | 507.8 |

### COC(=O)n1ccnc1N

| bond | radicals formed | bond dissociation enthalpy (kJ/mol) |
| --- | --- | --- |
| C-N | CO[C]=O + NC1=NC=C[N]1 | 320.4 |
| N-H | COC(=O)n1ccnc1[NH] + hydrogen atom, [H] | 381.7 |
| C-H | [CH2]OC(=O)n1ccnc1N + hydrogen atom, [H] | 419.7 |
| C-O | methoxy radical, C[O] + Nc1nccn1[C]=O | 428.0 |
| C-N | COC(=O)n1[c]ncc1 + amino radical, [NH2] | 477.4 |
| C-H | COC(=O)n1c[c]nc1N + hydrogen atom, [H] | 492.4 |
| C-H | COC(=O)n1[c]cnc1N + hydrogen atom, [H] | 509.0 |

### COC(=O)n1ccnn1

| bond | radicals formed | bond dissociation enthalpy (kJ/mol) |
| --- | --- | --- |
| C-O | methyl radical, [CH3] + [O]C(=O)n1ccnn1 | 381.1 |
| C-N | CO[C]=O + C1=CN=N[N]1 | 410.4 |
| C-H | [CH2]OC(=O)n1ccnn1 + hydrogen atom, [H] | 420.7 |
| C-O | methoxy radical, C[O] + O=[C]n1ccnn1 | 429.3 |
| C-H | COC(=O)n1c[c]nn1 + hydrogen atom, [H] | 503.7 |
| C-H | COC(=O)n1[c]cnn1 + hydrogen atom, [H] | 513.7 |

### COC(=O)n1cncn1

| bond | radicals formed | bond dissociation enthalpy (kJ/mol) |
| --- | --- | --- |
| C-O | methyl radical, [CH3] + [O]C(=O)n1cncn1 | 379.5 |
| C-N | CO[C]=O + C1=NC=N[N]1 | 415.6 |
| C-H | [CH2]OC(=O)n1cncn1 + hydrogen atom, [H] | 420.6 |
| C-O | methoxy radical, C[O] + O=[C]n1cncn1 | 429.2 |
| C-H | COC(=O)n1cn[c]n1 + hydrogen atom, [H] | 497.5 |
| C-H | COC(=O)n1[c]ncn1 + hydrogen atom, [H] | 500.8 |

### COC(=O)n1nccn1

| bond | radicals formed | bond dissociation enthalpy (kJ/mol) |
| --- | --- | --- |
| C-O | methyl radical, [CH3] + [O]C(=O)n1nccn1 | 370.8 |
| C-H | [CH2]OC(=O)n1nccn1 + hydrogen atom, [H] | 419.7 |
| C-O | methoxy radical, C[O] + O=[C]n1nccn1 | 422.0 |
| C-H | COC(=O)n1n[c]cn1 + hydrogen atom, [H] | 498.8 |